A relaxed molecule: calculated positions (bohr); atoms in the order of the SMILES, hydrogens last

C[Si](C)(C)[C@H]1CC[C@@H]1CC(=O)O

atom	x (bohr)	y (bohr)	z (bohr)
C1	3.190	-3.624	-0.163
Si2	0.121	-2.404	-1.419
C3	-2.570	-3.797	0.389
C4	-0.143	-3.284	-4.836
C5	-0.058	1.136	-1.250
C6	-2.234	2.461	-2.726
C7	-2.341	4.473	-0.623
C8	-1.009	2.577	1.139
C9	0.897	3.605	2.997
C10	1.997	1.605	4.686
O11	1.136	-0.474	5.024
O12	4.112	2.408	5.863
H13	3.365	-3.248	1.854
H14	3.324	-5.661	-0.445
H15	4.789	-2.753	-1.133
H16	-2.609	-5.848	0.173
H17	-4.384	-3.066	-0.266
H18	-2.383	-3.370	2.394
H19	-0.064	-5.329	-5.084
H20	1.394	-2.461	-5.937
H21	-1.920	-2.622	-5.647
H22	1.738	1.979	-1.846
H23	-1.840	3.088	-4.644
H24	-3.944	1.309	-2.743
H25	-4.178	5.203	-0.049
H26	-1.090	6.051	-1.064
H27	-2.403	1.431	2.138
H28	2.439	4.578	2.036
H29	0.018	5.003	4.244
H30	4.650	1.034	6.937

Double bond: C10=O11